# Proton affinities of NS(=O)(=O)C1CSCO1, calculated (gas phase, 298.15 K, from a machine-learned potential, ±2 kJ/mol)

{"ion_formed": "NS(=O)(=O)C1C[SH+]CO1", "atom": "S", "proton_affinity_kj_per_mol": 822.4}
{"ion_formed": "NS(=O)(=[OH+])C1CSCO1", "atom": "O", "proton_affinity_kj_per_mol": 807.5}
{"ion_formed": "NS(=O)(=O)C1CSC[OH+]1", "atom": "O", "proton_affinity_kj_per_mol": 785.3}